**Computed bond dissociation enthalpies (isolated molecules, 298.15 K, ±2 kJ/mol)**

CSCOC(=O)NCC(=O)O

| bond | radicals formed | bond dissociation enthalpy (kJ/mol) |
| --- | --- | --- |
| O-H | CSCOC(=O)NCC([O])=O + [H] | 463.6 |
| C-O | CSCOC(=O)NC[C]=O + [OH] | 458.7 |
| N-H | CSCOC(=O)[N]CC(=O)O + [H] | 457.9 |
| C-N | CSCO[C]=O + [NH]CC(=O)O | 423.5 |
| C-O | CSC[O] + O=[C]NCC(=O)O | 404.5 |
| C-H | [CH2]SCOC(=O)NCC(=O)O + [H] | 395.9 |
| C-H | CS[CH]OC(=O)NCC(=O)O + [H] | 394.9 |
| C-N | CSCOC([NH])=O + [CH2]C(=O)O | 383.5 |
| C-C | [CH2]NC(=O)OCSC + O=[C]O | 358.9 |
| C-H | CSCOC(=O)N[CH]C(=O)O + [H] | 352.0 |
| C-O | [CH2]SC + [O]C(=O)NCC(=O)O | 340.8 |
| C-S | [CH3] + O=C(O)CNC(=O)OC[S] | 306.0 |
| C-S | C[S] + [CH2]OC(=O)NCC(=O)O | 300.3 |

CSCOC(=O)NCC(C)(C)C

| bond | radicals formed | bond dissociation enthalpy (kJ/mol) |
| --- | --- | --- |
| N-H | CSCOC(=O)[N]CC(C)(C)C + [H] | 452.2 |
| C-N | CSCO[C]=O + CC(C)(C)C[NH] | 428.8 |
| C-H | [CH2]C(C)(C)CNC(=O)OCSC + [H] | 427.1 |
| C-N | CSCOC([NH])=O + [CH2]C(C)(C)C | 412.5 |
| C-O | CSC[O] + CC(C)(C)CN[C]=O | 406.9 |
| C-H | CSCOC(=O)N[CH]C(C)(C)C + [H] | 404.1 |
| C-H | CS[CH]OC(=O)NCC(C)(C)C + [H] | 398.1 |
| C-H | [CH2]SCOC(=O)NCC(C)(C)C + [H] | 395.1 |
| C-C | CSCOC(=O)NC[C](C)C + [CH3] | 369.5 |
| C-C | [CH2]NC(=O)OCSC + C[C](C)C | 345.8 |
| C-O | [CH2]SC + CC(C)(C)CNC([O])=O | 340.5 |
| C-S | [CH3] + CC(C)(C)CNC(=O)OC[S] | 308.4 |
| C-S | C[S] + [CH2]OC(=O)NCC(C)(C)C | 303.6 |